Relaxed molecules, computed positions (pm). Atoms in the order of the SMILES, hydrogens last

CC(C)(C)n1ccc(=O)cc1

C1: at (-31.0, -201.9, -84.7)
C2: at (-75.3, -58.6, -58.7)
C3: at (-205.4, -61.5, 21.4)
C4: at (-95.8, 11.1, -193.1)
N5: at (27.5, 15.9, 19.0)
C6: at (145.0, -39.5, 62.0)
C7: at (237.3, 29.7, 133.3)
C8: at (217.9, 169.0, 169.6)
O9: at (299.4, 234.7, 234.1)
C10: at (91.6, 222.8, 121.6)
C11: at (4.4, 147.2, 50.9)
H12: at (-16.9, -257.7, 7.7)
H13: at (60.6, -206.1, -143.5)
H14: at (-109.4, -251.3, -141.8)
H15: at (-189.5, -109.9, 117.7)
H16: at (-244.2, 38.6, 39.4)
H17: at (-281.0, -117.4, -33.5)
H18: at (-131.5, 113.2, -180.9)
H19: at (-2.5, 13.7, -249.1)
H20: at (-169.9, -43.4, -251.5)
H21: at (161.6, -142.5, 36.1)
H22: at (328.3, -19.6, 164.3)
H23: at (67.5, 325.8, 143.5)
H24: at (-89.1, 188.0, 15.9)

COC[SiH2]CF

C1: at (169.1, 173.4, -51.5)
O2: at (79.3, 65.8, -67.1)
C3: at (74.8, -16.0, 48.7)
Si4: at (-52.9, -149.9, 17.5)
C5: at (-219.2, -67.0, -13.5)
F6: at (-255.1, 6.8, 100.4)
H7: at (139.2, 237.5, 32.0)
H8: at (270.7, 137.2, -33.3)
H9: at (167.3, 231.0, -143.6)
H10: at (173.7, -58.8, 70.0)
H11: at (45.7, 43.0, 136.7)
H12: at (-17.4, -229.6, -101.6)
H13: at (-62.3, -237.6, 136.0)
H14: at (-299.3, -138.4, -33.3)
H15: at (-213.5, 2.4, -97.3)

C[S@@](=O)[C@H](CC=O)CCC(=O)O

C1: at (-287.2, 103.7, -69.3)
S2: at (-186.6, -30.1, -5.3)
O3: at (-158.1, -119.0, -121.3)
C4: at (-33.3, 63.9, 28.6)
C5: at (33.4, 106.7, -101.2)
C6: at (8.6, 249.6, -140.3)
O7: at (-60.2, 327.2, -78.5)
C8: at (56.5, -21.2, 118.4)
C9: at (105.7, -150.1, 54.3)
C10: at (198.5, -225.0, 145.7)
O11: at (228.6, -192.6, 257.7)
O12: at (246.6, -336.4, 87.0)
H13: at (-243.3, 140.8, -161.6)
H14: at (-294.8, 183.2, 4.5)
H15: at (-384.9, 60.6, -89.5)
H16: at (-66.0, 152.0, 84.2)
H17: at (2.1, 41.9, -184.0)
H18: at (142.1, 94.8, -95.1)
H19: at (59.5, 281.9, -232.7)
H20: at (142.5, 39.5, 147.4)
H21: at (3.6, -44.7, 210.8)
H22: at (23.6, -216.6, 27.3)
H23: at (159.2, -131.6, -39.0)
H24: at (303.9, -378.8, 152.1)